**Enthalpies of isomers (computed, gas phase, 298.15 K)**

C8H17NO2 (±2 kJ/mol)

isomer: enthalpy above the lowest of these (kJ/mol)
CC(C)(C)COC(=O)CCN: 0
CC(C)(C)CC(=O)OCCN: 8
CC(C)CC(=O)OCN(C)C: 43
CC(C)COC(=O)CN(C)C: 68

C10H11F3N2Si (±3 kJ/mol)

N#C[C@@](N)(C[SiH3])c1ccc(C(F)(F)F)cc1: 0
N#C[C@@](N)([SiH3])Cc1ccc(C(F)(F)F)cc1: 5

C11H13NO (±1 kJ/mol)

NC/C=C/C(=O)Cc1ccccc1: 0
NC/C=C\C(=O)Cc1ccccc1: 8

C7H11FO (±0.8 kJ/mol)

C=C(/C=C/COC)CF: 0
C=C(/C=C\COC)CF: 13